Isomers (computed, gas phase, 298.15 K, from a machine-learned potential, ±0.3 kcal/mol):

C12H9NO3:

isomer: ΔH relative to the lowest isomer listed (kcal/mol)
N#Cc1ccc(/C=C/[C@H](C=O)C(=O)O)cc1: 0.0
N#Cc1ccc(/C=C\[C@H](C=O)C(=O)O)cc1: 1.1

C16H14N6O:

NC(=O)c1nncc(C/C=C\C=C\n2cnc3ccccc32)n1: 0.0
NC(=O)c1nncc(C/C=C/C=C\n2cnc3ccccc32)n1: 2.3
NC(=O)c1nncc(C/C=C/C=C/n2cnc3ccccc32)n1: 2.9
NC(=O)c1nncc(C/C=C\C=C/n2cnc3ccccc32)n1: 3.7